## Bonds broken and formed (computed, gas phase, 298.15 K, bond dissociation enthalpies in kcal/mol, ±0.5 kcal/mol)

C#Cc1nc(C=O)c[nH]1 + O → C#Cc1nc(O)c[nH]1 + C=O: ΔH 18.0 kcal/mol
  broken: C-C in C#Cc1nc(C=O)c[nH]1 104.9, O-H in O 118.6
  formed: C-O in C#Cc1nc(O)c[nH]1 117.4, C-H in C=O 88.1